Computed geometry and vibrations (gas phase, Å, at the energy minimum):

FCc1nccc(Oc2ccccc2)n1, C11H9FN2O

24
FCc1nccc(Oc2ccccc2)n1
H 3.1939 0.6640 0.1612
C -1.1968 -0.8010 1.4316
C -1.0443 -1.9201 2.2402
H -1.1874 -2.3157 -1.5999
H -0.8268 -4.0549 2.3109
F 2.6526 2.0354 1.5211
H -0.9169 -4.3217 -0.1478
C 1.5598 1.8454 -0.5518
N 0.6507 0.8830 -0.3312
C -0.9940 -3.3394 0.2955
H 3.6010 2.3710 -0.2220
C -0.9431 -3.1886 1.6758
C -1.1434 -2.2252 -0.5244
C 0.2320 3.0184 -1.9515
C -0.5059 1.0293 -0.9417
C -1.2417 -0.9741 0.0575
H -1.7406 2.2006 -2.2781
C -0.7851 2.1085 -1.7868
H 0.1072 3.8779 -2.5964
C 2.8558 1.6974 0.1906
O -1.4779 0.1126 -0.7854
H -1.2686 0.1906 1.8531
H -1.0028 -1.7993 3.3131
N 1.4223 2.9058 -1.3336

Vibrational wavenumbers, cm⁻¹: 17, 22, 44, 71, 128, 193, 214, 284, 327, 379, 403, 417, 469, 490, 581, 598, 623, 651, 701, 711, 747, 792, 822, 841, 853, 865, 924, 982, 986, 1002, 1004, 1009, 1021, 1044, 1048, 1069, 1094, 1118, 1172, 1182, 1229, 1237, 1262, 1309, 1322, 1346, 1361, 1398, 1458, 1488, 1491, 1506, 1529, 1618, 1625, 1648, 1651, 3085, 3156, 3187, 3189, 3196, 3205, 3212, 3216, 3231
Zero-point energy: 114.4 kcal/mol
Entropy at 298.15 K (vibrations below 60 cm^-1 counted as 60): 463.3 J/(mol K)
Rotational constants (GHz): 1.058, 0.392, 0.315

Cl[C@@H]1CNC[C@@]2(/C=N/c3ccc4ccncc4c3)NCC[C@@H]12, C17H19ClN4

41
Cl[C@@H]1CNC[C@@]2(/C=N/c3ccc4ccncc4c3)NCC[C@@H]12
H 4.9963 -1.3054 -4.1691
C 1.0058 -0.8616 -1.3861
H -4.5922 -1.6850 0.9189
H -0.5790 -1.7324 2.7934
H 0.9802 -2.9197 -2.0096
C -0.2931 -0.5188 0.4822
H 0.5592 -0.0194 0.9509
H -2.5466 1.0844 3.9578
H -3.9950 0.1132 2.4073
H -2.6529 2.6692 2.1120
H 6.0402 0.9332 -4.2488
C 4.5511 -0.4722 -3.6423
C -1.5723 -0.5699 1.2648
H -1.1734 2.1787 4.0803
C 3.3628 -0.6550 -2.9001
H -2.1146 -1.9156 -0.1482
H 0.2041 0.4853 3.2040
N 4.6281 1.8631 -3.0554
H 3.1286 2.5812 -1.8644
C 5.1308 0.7682 -3.6878
C -3.8236 -1.0023 0.5593
C 3.5239 1.7031 -2.3647
Cl -0.4235 2.6692 1.4232
H 1.2301 1.2260 -0.9850
C -1.9089 1.8747 2.0837
H 3.0737 -2.7567 -3.3192
C 1.5218 -1.9867 -2.0778
H -2.2594 1.1182 0.1128
C -2.3535 0.7667 1.1432
N -0.2037 -1.0299 -0.6793
C -1.2598 -0.8821 2.7446
N -2.4822 -1.5863 0.7347
H -2.1911 -1.2016 3.2147
C -1.6011 1.3716 3.4890
C 1.6453 0.3526 -1.4733
C 2.8310 0.4721 -2.2352
C -3.7947 0.3010 1.3517
N -0.7202 0.2228 3.5212
H -4.0281 -0.7891 -0.4936
C 2.6783 -1.8923 -2.8028
H -4.5223 1.0271 0.9929

Vibrational wavenumbers, cm⁻¹: 21, 34, 40, 73, 85, 109, 145, 164, 184, 199, 217, 244, 272, 279, 317, 348, 382, 406, 410, 441, 479, 483, 488, 500, 515, 548, 567, 620, 641, 659, 669, 672, 719, 750, 786, 795, 798, 811, 820, 841, 862, 878, 890, 899, 925, 927, 952, 959, 971, 981, 984, 987, 992, 1013, 1051, 1055, 1077, 1097, 1122, 1137, 1153, 1154, 1164, 1176, 1193, 1210, 1217, 1234, 1246, 1260, 1274, 1280, 1293, 1310, 1317, 1342, 1353, 1358, 1362, 1369, 1383, 1387, 1400, 1404, 1422, 1453, 1478, 1483, 1486, 1486, 1496, 1505, 1534, 1542, 1608, 1632, 1671, 1696, 3020, 3032, 3042, 3048, 3054, 3060, 3083, 3089, 3099, 3110, 3116, 3145, 3172, 3179, 3183, 3197, 3203, 3529, 3535
Zero-point energy: 213.7 kcal/mol
Entropy at 298.15 K (vibrations below 60 cm^-1 counted as 60): 570.2 J/(mol K)
Rotational constants (GHz): 0.534, 0.137, 0.119

Cl[C@@H]1CNC[C@@]2(/C=N/c3ccc4ccncc4c3)NCC[C@H]12, C17H19ClN4

41
Cl[C@@H]1CNC[C@@]2(/C=N/c3ccc4ccncc4c3)NCC[C@H]12
H 2.0751 -0.8148 -1.4181
C 0.2089 1.0998 -2.0651
C 2.1030 -0.3042 -2.3801
C -2.4271 -2.7952 4.2370
N -0.4512 -1.9056 5.2898
H -3.3493 -3.3525 4.3302
N -0.7224 -0.6756 -0.6941
H 0.0165 3.2606 -0.2797
C 2.4476 2.0759 -1.2432
H 2.0543 3.8922 -2.2600
C -1.1324 -1.1633 0.5647
C -0.0807 -1.4165 4.1299
C 1.7399 1.1590 -2.2108
H -0.2532 1.1494 0.1320
C 0.9659 -0.7857 -3.2998
H -2.8929 -2.0429 -0.3041
C 1.7699 3.4509 -1.2994
H -1.3997 2.5785 -2.0187
H 1.8859 1.6437 -3.1858
N -0.1156 0.2348 -3.1922
H -0.1196 2.8844 -3.1901
C -0.3215 2.5367 -2.1748
C -1.6254 -2.5920 5.3291
C -0.2645 0.5117 -0.7545
N 0.3215 3.4409 -1.2257
H -3.7162 -2.9918 1.8269
C -2.7897 -2.4345 1.7938
C -2.3387 -1.9081 0.6141
H 1.3011 -0.8382 -4.3353
H 3.0874 -0.4506 -2.8207
Cl 2.4687 1.4432 0.4449
H 0.6074 -1.7696 -3.0012
C -0.3804 -0.9989 1.7044
C -2.0382 -2.2699 2.9843
H -0.9898 -0.2387 -3.0067
H -1.9023 -2.9835 6.2982
H 3.4996 2.1714 -1.5059
H 2.1597 4.0928 -0.5122
C -0.8221 -1.5533 2.9283
H 0.5635 -0.4694 1.6639
H 0.8570 -0.8709 4.1066

Vibrational wavenumbers, cm⁻¹: 20, 40, 43, 83, 93, 115, 148, 163, 182, 204, 220, 232, 286, 302, 311, 358, 374, 402, 422, 446, 453, 482, 500, 509, 525, 561, 585, 612, 638, 652, 660, 675, 720, 736, 780, 788, 798, 809, 817, 836, 861, 880, 897, 918, 922, 930, 949, 951, 954, 974, 982, 987, 991, 1000, 1048, 1053, 1055, 1106, 1133, 1148, 1152, 1161, 1163, 1187, 1194, 1209, 1222, 1234, 1244, 1272, 1276, 1284, 1290, 1292, 1308, 1341, 1351, 1356, 1362, 1366, 1383, 1394, 1399, 1411, 1422, 1452, 1464, 1477, 1483, 1493, 1500, 1502, 1525, 1542, 1608, 1632, 1670, 1686, 2987, 3022, 3042, 3050, 3063, 3068, 3092, 3094, 3097, 3114, 3122, 3145, 3177, 3180, 3182, 3198, 3202, 3538, 3552
Zero-point energy: 213.8 kcal/mol
Entropy at 298.15 K (vibrations below 60 cm^-1 counted as 60): 566.6 J/(mol K)
Rotational constants (GHz): 0.519, 0.147, 0.130